Bond lengths and angles (computed, isolated molecules, atoms numbered as in the SMILES, hydrogens last):

CCCC(=N)OCC#N

| bond | length (Å) |
| --- | --- |
| C1-C2 | 1.522 |
| C2-C3 | 1.531 |
| C3-C4 | 1.498 |
| C4=N5 | 1.265 |
| C4-O6 | 1.361 |
| O6-C7 | 1.417 |
| C7-C8 | 1.470 |
| C8#N9 | 1.155 |

| angle | value (degrees) |
| --- | --- |
| C1-C2-C3 | 112.6 |
| C2-C3-C4 | 112.0 |
| C3-C4-N5 | 129.7 |
| C3-C4-O6 | 110.4 |
| N5-C4-O6 | 119.9 |
| C4-O6-C7 | 115.2 |
| O6-C7-C8 | 111.1 |
| C7-C8-N9 | 177.9 |

C[S@@](=O)c1ccc(C#N)cc1

| bond | length (Å) |
| --- | --- |
| C1-S2 | 1.801 |
| S2=O3 | 1.479 |
| S2-C4 | 1.794 |
| C4:C5 | 1.392 |
| C5:C6 | 1.386 |
| C6:C7 | 1.398 |
| C7-C8 | 1.435 |
| C8#N9 | 1.158 |
| C7:C10 | 1.395 |
| C10:C11 | 1.389 |
| C11:C4 | 1.387 |

| angle | value (degrees) |
| --- | --- |
| C1-S2-O3 | 106.3 |
| C1-S2-C4 | 95.6 |
| O3-S2-C4 | 106.8 |
| S2-C4-C5 | 120.5 |
| S2-C4-C11 | 117.9 |
| C5-C4-C11 | 121.5 |
| C4-C5-C6 | 119.3 |
| C5-C6-C7 | 119.5 |
| C6-C7-C8 | 119.5 |
| C6-C7-C10 | 120.7 |
| C8-C7-C10 | 119.8 |
| C7-C8-N9 | 179.8 |
| C7-C10-C11 | 119.7 |
| C10-C11-C4 | 119.2 |

COCC(=O)/C=C(/O)c1ccc(N)cc1

| bond | length (Å) |
| --- | --- |
| C1-O2 | 1.413 |
| O2-C3 | 1.405 |
| C3-C4 | 1.530 |
| C4=O5 | 1.220 |
| C4-C6 | 1.460 |
| C6=C7 | 1.351 |
| C7-O8 | 1.361 |
| C7-C9 | 1.471 |
| C9:C10 | 1.396 |
| C10:C11 | 1.383 |
| C11:C12 | 1.399 |
| C12-N13 | 1.390 |
| C12:C14 | 1.397 |
| C14:C15 | 1.386 |
| C15:C9 | 1.398 |

| angle | value (degrees) |
| --- | --- |
| C1-O2-C3 | 111.6 |
| O2-C3-C4 | 115.4 |
| C3-C4-O5 | 117.9 |
| C3-C4-C6 | 115.6 |
| O5-C4-C6 | 126.4 |
| C4-C6-C7 | 126.5 |
| C6-C7-O8 | 116.2 |
| C6-C7-C9 | 129.0 |
| O8-C7-C9 | 114.8 |
| C7-C9-C10 | 122.1 |
| C7-C9-C15 | 119.3 |
| C10-C9-C15 | 118.5 |
| C9-C10-C11 | 120.6 |
| C10-C11-C12 | 120.7 |

O=C(O)[C@@H](S)NC1CC1

| bond | length (Å) |
| --- | --- |
| O1=C2 | 1.203 |
| C2-O3 | 1.340 |
| C2-C4 | 1.508 |
| C4-S5 | 1.853 |
| C4-N6 | 1.428 |
| N6-C7 | 1.433 |
| C7-C8 | 1.495 |
| C8-C9 | 1.506 |
| C9-C7 | 1.499 |

| angle | value (degrees) |
| --- | --- |
| O1-C2-O3 | 123.8 |
| O1-C2-C4 | 123.7 |
| O3-C2-C4 | 112.5 |
| C2-C4-S5 | 106.3 |
| C2-C4-N6 | 108.8 |
| S5-C4-N6 | 117.5 |
| C4-N6-C7 | 114.9 |
| N6-C7-C8 | 116.8 |
| N6-C7-C9 | 116.3 |
| C8-C7-C9 | 60.4 |
| C7-C8-C9 | 60.0 |
| C8-C9-C7 | 59.7 |

CC(C)[C@@H]1[C@@H](C=O)[C@H](S(C)(=O)=O)CC[C@H]1C(F)F

| bond | length (Å) |
| --- | --- |
| C1-C2 | 1.526 |
| C2-C3 | 1.527 |
| C2-C4 | 1.547 |
| C4-C5 | 1.550 |
| C5-C6 | 1.530 |
| C6=O7 | 1.207 |
| C5-C8 | 1.545 |
| C8-S9 | 1.795 |
| S9-C10 | 1.766 |
| S9=O11 | 1.438 |
| S9=O12 | 1.436 |
| C8-C13 | 1.521 |
| C13-C14 | 1.518 |
| C14-C15 | 1.524 |
| C15-C16 | 1.514 |
| C16-F17 | 1.362 |
| C16-F18 | 1.362 |
| C15-C4 | 1.539 |

| angle | value (degrees) |
| --- | --- |
| C1-C2-C3 | 109.7 |
| C1-C2-C4 | 114.1 |
| C3-C2-C4 | 113.8 |
| C2-C4-C5 | 113.2 |
| C2-C4-C15 | 111.8 |
| C5-C4-C15 | 110.9 |
| C4-C5-C6 | 109.5 |
| C4-C5-C8 | 112.6 |
| C6-C5-C8 | 106.4 |
| C5-C6-O7 | 121.1 |
| C5-C8-S9 | 106.7 |
| C5-C8-C13 | 115.1 |
| S9-C8-C13 | 110.2 |
| C8-S9-C10 | 104.5 |

CC(C)[C@@H]1[C@H](C=O)[C@@H](S(C)(=O)=O)CC[C@@H]1C(F)F

| bond | length (Å) |
| --- | --- |
| C1-C2 | 1.528 |
| C2-C3 | 1.526 |
| C2-C4 | 1.541 |
| C4-C5 | 1.546 |
| C5-C6 | 1.521 |
| C6=O7 | 1.205 |
| C5-C8 | 1.535 |
| C8-S9 | 1.797 |
| S9-C10 | 1.768 |
| S9=O11 | 1.437 |
| S9=O12 | 1.436 |
| C8-C13 | 1.529 |
| C13-C14 | 1.527 |
| C14-C15 | 1.533 |
| C15-C16 | 1.512 |
| C16-F17 | 1.362 |
| C16-F18 | 1.369 |
| C15-C4 | 1.540 |

| angle | value (degrees) |
| --- | --- |
| C1-C2-C3 | 109.3 |
| C1-C2-C4 | 110.7 |
| C3-C2-C4 | 110.8 |
| C2-C4-C5 | 114.1 |
| C2-C4-C15 | 114.5 |
| C5-C4-C15 | 112.6 |
| C4-C5-C6 | 116.0 |
| C4-C5-C8 | 112.4 |
| C6-C5-C8 | 109.5 |
| C5-C6-O7 | 123.9 |
| C5-C8-S9 | 109.3 |
| C5-C8-C13 | 113.4 |
| S9-C8-C13 | 113.5 |
| C8-S9-C10 | 103.8 |